Calculated geometry (gas phase, Å, at the energy minimum)

23
C8H10O4S
O 4.37 0.16 2.14
H 3.27 -0.02 4.73
S 3.04 -0.28 2.44
C 1.95 0.50 1.31
C -3.51 0.07 -3.58
H 2.72 1.49 3.96
H -1.61 1.20 -2.19
H 1.56 0.14 4.23
O 2.73 -1.68 2.48
O -3.48 1.23 -3.89
O -4.38 -0.81 -4.11
H -2.77 -1.63 -2.40
C -0.80 -0.40 -0.96
C -1.69 0.15 -1.95
H 2.13 1.55 1.14
C 2.59 0.42 4.00
C 0.13 0.34 -0.32
H -0.89 -1.46 -0.72
H -4.91 -0.32 -4.75
C -2.63 -0.57 -2.58
H 0.22 1.39 -0.56
C 1.02 -0.22 0.67
H 0.94 -1.27 0.90

Structure: CS(=O)(=O)/C=C/C=C/C=C/C(=O)O

17
C6H8O3
C -1.03 -0.83 0.66
O 1.40 -0.10 -1.12
C -1.50 -0.32 -0.66
H -0.93 1.36 0.66
C -0.26 -2.11 0.81
C 0.83 0.73 -0.43
H 2.45 2.12 -0.59
H -2.51 0.03 -0.75
O -0.54 -2.86 1.71
H -1.09 -0.80 -1.54
H -1.72 -0.72 1.48
H 1.57 2.16 0.97
C 1.47 2.05 -0.11
C -0.52 0.51 0.12
O 0.66 -2.43 -0.10
H 0.83 2.86 -0.46
H 0.89 -1.66 -0.66

Structure: CC(=O)[C@H]1C[C@H]1C(=O)O